Bond strengths, computed (isolated molecules, 298.15 K, ±0.4 kcal/mol):

C[N+]([O-])=CS(C)=O

bond	radicals formed	bond dissociation enthalpy (kcal/mol)
C-S	C[N+]([O-])=C[S]=O + methyl radical, [CH3]	49.5
C-S	[CH]=[N+](C)[O-] + C[S]=O	66.4
C-H	[CH2][N+]([O-])=CS(C)=O + hydrogen atom, [H]	95.3
C-H	[CH2]S(=O)C=[N+](C)[O-] + hydrogen atom, [H]	102.1
C-H	C[N+]([O-])=[C]S(C)=O + hydrogen atom, [H]	112.4

C[N+]([O-])=C[N+](=O)[O-]

bond	radicals formed	bond dissociation enthalpy (kcal/mol)
C-N	[CH]=[N+](C)[O-] + O=[N+][O-]	67.9
C-H	[CH2][N+]([O-])=C[N+](=O)[O-] + hydrogen atom, [H]	96.8
C-H	C[N+]([O-])=[C][N+](=O)[O-] + hydrogen atom, [H]	115.4

C[N+]([O-])=C[Si](C)(C)C

bond	radicals formed	bond dissociation enthalpy (kcal/mol)
C-Si	C[N+]([O-])=C[Si](C)C + methyl radical, [CH3]	90.9
C-H	[CH2][N+]([O-])=C[Si](C)(C)C + hydrogen atom, [H]	95.0
C-H	[CH2][Si](C)(C)C=[N+](C)[O-] + hydrogen atom, [H]	101.2
C-H	C[N+]([O-])=[C][Si](C)(C)C + hydrogen atom, [H]	106.9
C-Si	[CH]=[N+](C)[O-] + C[Si](C)C	109.3

C[N+]([O-])=Cc1cccs1

bond	radicals formed	bond dissociation enthalpy (kcal/mol)
C-H	[CH2][N+]([O-])=Cc1cccs1 + hydrogen atom, [H]	90.6
C-H	C[N+]([O-])=[C]c1cccs1 + hydrogen atom, [H]	113.6
C-H	C[N+]([O-])=Cc1c[c]cs1 + hydrogen atom, [H]	115.4
C-H	C[N+]([O-])=Cc1[c]ccs1 + hydrogen atom, [H]	115.6
C-H	C[N+]([O-])=Cc1cc[c]s1 + hydrogen atom, [H]	117.1
C-C	[CH]=[N+](C)[O-] + [c]1cccs1	131.1

C=C(C)C=[N+]=[N-]

bond	radicals formed	bond dissociation enthalpy (kcal/mol)
C-C	C=[C]C=[N+]=[N-] + methyl radical, [CH3]	82.8
C-H	[CH2]C(=C)C=[N+]=[N-] + hydrogen atom, [H]	89.6
C-H	C=C(C)[C]=[N+]=[N-] + hydrogen atom, [H]	94.1
C-C	C=[C]C + [CH]=[N+]=[N-]	100.4
C-H	[CH]=C(C)C=[N+]=[N-] + hydrogen atom, [H]	113.2

CC(=O)CC=[N+]=[N-]

bond	radicals formed	bond dissociation enthalpy (kcal/mol)
C-C	acetyl radical, C[C]=O + [CH2]C=[N+]=[N-]	64.6
C-H	CC(=O)[CH]C=[N+]=[N-] + hydrogen atom, [H]	73.4
C-C	[CH2]C(C)=O + [CH]=[N+]=[N-]	79.7
C-C	methyl radical, [CH3] + [N-]=[N+]=CC[C]=O	84.5
C-H	CC(=O)C[C]=[N+]=[N-] + hydrogen atom, [H]	95.9
C-H	[CH2]C(=O)CC=[N+]=[N-] + hydrogen atom, [H]	96.2